**Computed isomers (gas phase, 298.15 K)**

C10H16ClFO2 (±1 kJ/mol)

isomer: relative enthalpy (kJ/mol)
OCC[C@@H]1CC[C@H]2CO[C@@](F)(Cl)C[C@@H]12: 6.1
OCC[C@@H]1CC[C@@H]2CO[C@](F)(Cl)C[C@H]12: 4.7
OCC[C@@H]1CC[C@@H]2CO[C@](F)(Cl)C[C@@H]12: 4.2
OCC[C@@H]1CC[C@@H]2CO[C@@](F)(Cl)C[C@H]12: 0.0

C5H8O2S (±1.5 kJ/mol)

C[S@@](=O)/C=C/[C@@H]1CO1: 231.8
C[S@@](=O)[C@@H]1C=COC1: 135.5
CSCO/C=C/C=O: 98.2
C=CCOC(=O)CS: 31.8
CS[C@@H]1C[C@H]1C(=O)O: 0.0

C13H14O (±3 kJ/mol)

C=C(C)CC#Cc1ccc(OC)cc1: 217.6
C=CC/C=C/c1cccc([C@@H]2CO2)c1: 201.6
C=CC(=C)/C=C/c1ccc(OC)cc1: 163.9
C=CC1=CCC[C@@H]1Oc1ccccc1: 99.2
O=C1C=CC[C@@H](Cc2ccccc2)C1: 0.0

C14H19N3O (±1.2 kJ/mol)

CC(=O)[C@@H]1Cc2ncnc(C[C@H]3CCNC3)c2C1: 1.3
CC(=O)[C@@H]1Cc2ncnc(C[C@@H]3CCNC3)c2C1: 0.0

C12H15F2N3O3 (±4 kJ/mol)

O=C(O)[C@@](Cc1cnccn1)(C(F)F)[C@H]1CC[C@@H]1NO: 207.1
COC(=O)[C@@H]1CCN(C(F)F)[C@@H](Oc2ccncn2)C1: 0.0

C6H7NO4 (±0.9 kJ/mol)

O=CC/C=C\C(=O)C[N+](=O)[O-]: 1.6
O=CC/C=C/C(=O)C[N+](=O)[O-]: 0.0

C11H18O (±0.9 kJ/mol)

OCC/C(=C/C1CCC1)C1CC1: 8.3
OCC/C(=C\C1CCC1)C1CC1: 0.0

C12H10ClNO2 (±1.1 kJ/mol)

C#CC/C=N/OC(=O)Cc1ccc(Cl)cc1: 1.0
C#CC/C=N\OC(=O)Cc1ccc(Cl)cc1: 0.0